Acidities (calculated, isolated molecules, 298.15 K, from a machine-learned potential, ±0.02 eV)

**CC(=O)OCC(=O)c1cccc(S)c1**

| ion formed | atom | deprotonation enthalpy (eV) |
| --- | --- | --- |
| CC(=O)OCC(=O)c1cccc([S-])c1 | S | 14.343 |
| CC(=O)O[CH-]C(=O)c1cccc(S)c1 | C | 15.246 |
| [CH2-]C(=O)OCC(=O)c1cccc(S)c1 | C | 15.608 |

**COCC(=O)N(C)CC(=O)O**

| ion formed | atom | deprotonation enthalpy (eV) |
| --- | --- | --- |
| COCC(=O)N(C)CC(=O)[O-] | O | 14.436 |
| COCC(=O)N(C)[CH-]C(=O)O | C | 15.444 |